# Vibrations (computed, isolated molecules, harmonic)

## CC(=O)NCNC(=O)C[N+](=O)[O-], C5H9N3O4

Harmonic vibrations (cm^-1): 14, 26, 40, 50, 60, 94, 154, 165, 221, 324, 359, 415, 445, 471, 519, 554, 582, 626, 653, 670, 729, 804, 845, 917, 960, 1006, 1010, 1060, 1089, 1105, 1155, 1216, 1275, 1282, 1331, 1358, 1407, 1410, 1430, 1459, 1470, 1480, 1494, 1541, 1561, 1616, 1747, 1750, 3061, 3109, 3114, 3141, 3159, 3177, 3201, 3599, 3649
Zero-point energy: 101.7 kcal/mol
Entropy at 298.15 K (vibrations below 60 cm^-1 counted as 60): 479.9 J/(mol K)
Rotational constants (GHz): 1.786, 0.476, 0.426

## C#CC(C)(C)CC(F)(F)F, C7H9F3

Harmonic vibrations (cm^-1): 37, 96, 151, 168, 188, 260, 284, 301, 320, 344, 381, 407, 530, 543, 545, 582, 648, 661, 684, 742, 853, 893, 949, 965, 1002, 1042, 1110, 1150, 1219, 1248, 1270, 1302, 1346, 1405, 1408, 1431, 1475, 1491, 1498, 1506, 1522, 2172, 3038, 3046, 3068, 3118, 3124, 3126, 3133, 3148, 3463
Zero-point energy: 92.1 kcal/mol
Entropy at 298.15 K (vibrations below 60 cm^-1 counted as 60): 416.7 J/(mol K)
Rotational constants (GHz): 1.954, 0.975, 0.857

## NS(=O)(=O)c1ccnnc1/C=C/[C@@H]1CCC[C@@H]2CCCSC[C@H]2S1, C16H23N3O2S3

Harmonic vibrations (cm^-1): 26, 39, 46, 50, 71, 94, 99, 124, 143, 161, 164, 193, 197, 216, 230, 246, 265, 281, 290, 302, 308, 314, 317, 342, 353, 374, 427, 437, 449, 459, 472, 501, 509, 528, 551, 578, 593, 614, 657, 670, 686, 697, 731, 744, 747, 790, 801, 807, 828, 860, 866, 873, 887, 898, 915, 921, 953, 968, 983, 999, 1006, 1014, 1027, 1048, 1069, 1071, 1094, 1099, 1109, 1124, 1138, 1140, 1149, 1174, 1181, 1184, 1188, 1208, 1219, 1228, 1229, 1246, 1273, 1286, 1293, 1297, 1304, 1321, 1331, 1332, 1347, 1352, 1366, 1372, 1382, 1396, 1403, 1408, 1410, 1412, 1451, 1461, 1470, 1483, 1487, 1494, 1503, 1507, 1572, 1602, 1609, 1701, 3018, 3020, 3023, 3029, 3030, 3034, 3039, 3040, 3052, 3061, 3065, 3068, 3076, 3078, 3081, 3097, 3109, 3147, 3202, 3210, 3223, 3371, 3594
Zero-point energy: 241.4 kcal/mol
Entropy at 298.15 K (vibrations below 60 cm^-1 counted as 60): 654.5 J/(mol K)
Rotational constants (GHz): 0.291, 0.152, 0.115

## CSc1cccc(C(=O)CN(C)C)c1, C11H15NOS

Harmonic vibrations (cm^-1): 21, 42, 53, 77, 121, 128, 151, 191, 236, 253, 259, 267, 311, 351, 374, 388, 415, 425, 442, 494, 529, 607, 678, 689, 715, 751, 796, 831, 884, 914, 930, 976, 989, 995, 1003, 1013, 1065, 1071, 1098, 1113, 1123, 1127, 1174, 1192, 1206, 1278, 1301, 1307, 1324, 1345, 1361, 1386, 1446, 1456, 1471, 1476, 1490, 1492, 1493, 1503, 1506, 1508, 1518, 1622, 1631, 1734, 2948, 2954, 2968, 3048, 3056, 3076, 3083, 3124, 3128, 3139, 3150, 3177, 3198, 3222, 3225
Zero-point energy: 151.0 kcal/mol
Entropy at 298.15 K (vibrations below 60 cm^-1 counted as 60): 508.9 J/(mol K)
Rotational constants (GHz): 1.306, 0.304, 0.265

## CC(C)CC(=S)CCl, C6H11ClS

Harmonic vibrations (cm^-1): 55, 56, 78, 167, 209, 229, 265, 289, 362, 375, 406, 432, 545, 726, 780, 839, 892, 924, 936, 972, 980, 1086, 1135, 1157, 1198, 1219, 1246, 1266, 1298, 1349, 1372, 1387, 1410, 1427, 1472, 1474, 1492, 1501, 1512, 1514, 3028, 3030, 3034, 3040, 3075, 3100, 3101, 3107, 3112, 3115, 3172
Zero-point energy: 100.0 kcal/mol
Entropy at 298.15 K (vibrations below 60 cm^-1 counted as 60): 417.3 J/(mol K)
Rotational constants (GHz): 1.358, 1.099, 0.702

## COc1c(OC(=O)c2cccc(C(C)=O)c2)cccc1[N+](=O)[O-], C16H13NO6

Harmonic vibrations (cm^-1): 16, 23, 38, 48, 57, 61, 89, 136, 142, 146, 151, 170, 174, 177, 188, 216, 252, 293, 332, 339, 365, 373, 422, 442, 446, 460, 466, 511, 558, 583, 603, 605, 628, 636, 681, 697, 728, 753, 763, 776, 801, 829, 834, 851, 890, 937, 946, 968, 969, 972, 991, 1016, 1018, 1039, 1049, 1093, 1103, 1108, 1111, 1174, 1179, 1184, 1204, 1228, 1245, 1267, 1298, 1315, 1318, 1325, 1349, 1398, 1399, 1464, 1465, 1478, 1487, 1500, 1500, 1514, 1519, 1524, 1593, 1631, 1632, 1653, 1661, 1750, 1807, 3044, 3048, 3118, 3128, 3167, 3168, 3195, 3204, 3211, 3213, 3216, 3220, 3227
Zero-point energy: 167.7 kcal/mol
Entropy at 298.15 K (vibrations below 60 cm^-1 counted as 60): 629.6 J/(mol K)
Rotational constants (GHz): 0.622, 0.112, 0.111